Geometry, calculated (gas phase, Å, at the energy minimum)

**C=C[C@@]1(CC(F)F)CO[C@@H](F)[C@H]1F, C8H10F4O**

23
C=C[C@@]1(CC(F)F)CO[C@@H](F)[C@H]1F
C 0.01 -1.19 -1.07
H 2.29 -0.01 -0.67
C -0.05 1.33 -0.58
F -1.51 -2.37 -2.41
C -1.63 0.18 1.69
H 2.81 1.95 0.70
H -2.08 1.04 1.21
C -1.43 -1.41 -1.45
H -0.14 -1.27 1.77
F 1.48 1.52 2.12
F -1.95 -0.27 -2.00
C -0.54 -0.42 1.23
F 2.20 -0.87 1.14
H 0.39 -2.13 -0.67
C 1.82 1.49 0.78
H -2.10 -0.17 2.60
C 0.22 -0.08 -0.04
H -1.04 1.70 -0.37
H 0.56 -0.96 -1.99
C 1.72 0.07 0.26
O 0.92 2.21 0.03
H -2.08 -1.70 -0.62
H 0.11 1.35 -1.66

Rotational constants (GHz): 1.363, 0.511, 0.488

**C=C[C@@]1(CC)CCC[C@H](NN)[C@@H](F)C1, C11H21FN2**

35
C=C[C@@]1(CC)CCC[C@H](NN)[C@@H](F)C1
H -0.42 1.24 2.17
H 1.08 -3.17 1.28
F -2.79 0.62 -1.03
H 0.18 2.76 1.54
H -2.71 3.97 2.06
H 2.00 1.24 1.50
H 0.32 -4.44 0.34
C -0.57 -0.14 -1.23
H -0.93 2.42 -0.57
H -1.87 -0.25 0.52
C -1.60 0.44 -0.28
H -1.02 -2.33 0.23
C 2.87 -0.89 -1.54
C -1.22 1.79 0.28
C -0.12 -2.45 -0.38
H 1.72 -3.58 -0.30
C -0.05 1.73 1.26
C 1.04 -0.51 0.72
N -2.17 3.74 1.24
H 1.22 -1.57 -2.61
H 3.54 -1.02 -2.38
H -3.19 2.23 0.37
H 1.54 1.41 -0.18
H -0.46 -2.84 -1.35
H -0.09 0.68 -1.76
H 0.36 -0.81 1.52
C 1.58 -1.19 -1.66
C 0.80 -3.47 0.27
H -2.52 4.31 0.47
N -2.38 2.35 0.97
H -1.12 -0.72 -1.98
C 0.50 -1.06 -0.61
C 1.21 1.01 0.79
H 1.98 -1.00 0.94
H 3.30 -0.50 -0.63

Rotational constants (GHz): 1.148, 0.409, 0.366

**C=C[C@@]1(C[C@@H]2CCC[C@@H](NC)C2)[C@@H](SC)SC[C@H]1SCC#CCl, C18H28ClNS3**

51
C=C[C@@]1(C[C@@H]2CCC[C@@H](NC)C2)[C@@H](SC)SC[C@H]1SCC#CCl
C -1.54 -0.30 -2.80
C 2.21 1.63 2.62
H 2.15 -0.11 0.48
C 1.64 0.22 2.53
N 0.46 0.09 3.39
H -0.65 0.87 1.14
C -2.32 -0.51 -0.40
C 2.54 -1.72 -2.42
C -0.36 -1.89 -1.23
C -0.14 0.66 -0.96
C -4.43 0.70 -1.76
H 2.42 -0.49 2.85
H -0.13 -0.26 5.35
S -1.97 -1.77 0.87
C 0.84 2.30 0.62
C 1.24 2.66 2.05
H 0.79 0.57 -1.54
C 1.25 -0.11 1.09
S -3.96 -0.90 -1.08
H 2.47 1.88 3.65
H -1.97 -3.33 -0.96
H 1.53 -0.79 5.02
H -0.62 1.58 -1.29
H 1.15 0.93 5.18
H -1.55 0.66 -4.65
C -1.08 -0.49 -1.37
H 1.72 2.36 -0.03
H 1.77 -2.33 -4.27
C 3.41 -1.63 -1.60
H -0.59 -3.58 0.12
H 0.35 2.68 2.68
H 3.15 1.65 2.05
H -5.47 0.60 -2.08
H -4.38 1.47 -0.99
H -2.24 -1.05 -3.15
H -0.46 1.43 -3.38
C -1.16 0.65 -3.65
H -2.41 0.45 0.10
H 1.09 -0.82 -3.65
Cl 4.61 -1.51 -0.48
H -3.81 0.99 -2.61
C -1.20 -2.83 -0.37
C 0.25 0.89 0.51
H 0.59 -1.72 -0.74
H 0.12 3.03 0.24
H -0.07 -0.72 3.09
H 1.69 3.65 2.07
H 0.84 -1.12 1.08
C 0.77 -0.02 4.80
S 0.04 -2.79 -2.76
C 1.44 -1.81 -3.37

Rotational constants (GHz): 0.212, 0.164, 0.119

**C=C[C@@]1(C[C@@H]2CCC[C@@H](NC)C2)[C@H](SC)SC[C@@H]1SCC#CCl, C18H28ClNS3**

51
C=C[C@@]1(C[C@@H]2CCC[C@@H](NC)C2)[C@H](SC)SC[C@@H]1SCC#CCl
H -0.98 -3.77 -1.89
C -1.91 1.70 -1.48
N -0.74 2.57 -1.53
C -2.16 0.95 1.36
C -1.05 0.37 0.49
S 2.25 0.45 1.39
C -0.58 -0.96 1.08
H 0.64 -2.00 -1.81
H 0.76 -3.67 1.17
H -0.39 2.26 -3.62
H -2.38 -0.36 -1.05
C 1.75 -0.65 0.03
H 0.65 1.35 -2.52
C -2.57 2.34 0.88
H -2.33 1.58 -2.49
H 0.91 3.07 -2.71
C 0.14 2.30 -2.66
H -0.75 -0.11 -1.61
S 1.43 -2.43 3.07
C 1.29 -2.73 1.29
H -3.23 3.32 -0.94
H -1.41 -1.67 1.11
C -0.72 -3.32 -0.95
C 0.18 -2.33 -0.89
C 2.44 1.98 0.41
H -0.29 -0.75 2.12
H -1.06 3.53 -1.59
H -1.21 -3.70 -0.06
C 0.62 -1.64 0.40
H -1.83 0.99 2.40
H -3.03 0.28 1.32
H -0.22 1.07 0.54
C -1.52 0.31 -0.96
C -0.15 -3.11 3.64
H 2.79 2.73 1.12
H 3.86 -0.96 -0.39
H -1.72 3.02 1.01
Cl 5.11 1.47 -2.91
C 3.37 1.85 -0.70
H 1.46 2.30 0.04
H -0.27 -4.13 3.27
S 2.99 -2.93 0.67
H -1.00 -2.51 3.33
H -0.10 -3.14 4.73
H 2.77 -1.84 -1.48
H -3.38 2.73 1.49
H -3.89 1.71 -0.69
C -2.98 2.31 -0.58
C 2.92 -1.50 -0.45
H 1.41 0.00 -0.78
C 4.11 1.69 -1.64

Rotational constants (GHz): 0.193, 0.179, 0.116

**C=C[C@@]1(C[C@@H]2CCC[C@H](NC)C2)[C@H](SC)SC[C@@H]1SCC#CCl, C18H28ClNS3**

51
C=C[C@@]1(C[C@@H]2CCC[C@H](NC)C2)[C@H](SC)SC[C@@H]1SCC#CCl
H -1.74 -1.37 -3.90
H -1.84 2.92 2.25
H 0.37 2.37 0.94
H 0.11 -0.03 -2.71
H -0.94 0.54 2.27
C -4.89 1.41 2.56
H -3.35 0.98 0.47
C 0.60 -0.30 0.22
H 3.27 -1.25 -0.20
H -2.14 -3.04 -3.48
C 3.16 -2.27 2.07
C -1.50 0.35 1.36
H -1.26 4.04 0.10
S -0.65 -2.14 -1.90
H 0.31 2.35 -0.81
N -3.53 0.90 2.58
H -3.56 -0.11 2.68
S 1.92 -3.18 -0.20
C 3.17 -3.37 1.11
H -0.58 -2.68 -4.23
H 2.93 -4.31 1.60
Cl 3.02 -0.01 3.78
H 1.93 1.27 -2.33
C -2.39 2.68 1.34
H 3.52 -2.79 -2.42
H 3.64 2.25 -0.94
C -1.53 2.98 0.12
H 0.25 -1.28 0.54
H -1.78 -0.70 1.36
C -1.34 -2.31 -3.55
H -3.29 3.31 1.32
C -2.76 1.21 1.38
C -0.27 2.12 0.08
H 1.27 0.05 1.01
H -5.43 1.17 1.63
C 3.11 -1.31 2.79
C 3.15 1.33 -0.65
C 3.14 -1.79 -2.29
C 1.44 -0.49 -1.05
H -1.19 0.38 -0.75
C 2.20 0.79 -1.40
H -2.11 2.80 -0.79
C 2.52 -1.60 -0.90
H 3.46 0.89 0.30
H -4.88 2.49 2.67
C 0.61 -0.90 -2.28
C -0.61 0.63 0.14
H -5.44 1.00 3.40
S 1.83 -1.47 -3.51
H 3.94 -1.06 -2.44
H 4.16 -3.48 0.67

Rotational constants (GHz): 0.206, 0.147, 0.111

**C=C[C@@]1(CCO)C[C@]1(C=O)OC(F)(F)F, C9H11F3O3**

26
C=C[C@@]1(CCO)C[C@]1(C=O)OC(F)(F)F
F 1.34 2.39 -2.18
H 2.65 -0.13 0.35
H -1.93 0.46 -0.34
O -0.96 -2.11 -1.12
F -0.76 2.67 -1.87
C 0.37 1.38 0.69
O 0.07 0.61 -1.71
H -2.16 -0.11 1.30
C -1.59 -0.27 0.38
C 0.49 -1.03 1.61
C 0.16 1.81 -2.33
H 1.31 -1.52 3.48
H -0.91 -1.43 -1.80
H -2.90 -1.74 -0.48
H -0.36 2.16 0.48
C 0.73 0.48 -0.47
H 1.18 1.66 1.34
C 0.91 -0.75 2.84
F -0.08 1.62 -3.62
C -1.87 -1.68 -0.12
H 0.85 0.25 3.24
C 2.13 0.00 -0.60
H 0.56 -2.05 1.23
O 2.66 -0.22 -1.66
H -1.77 -2.40 0.69
C -0.12 -0.04 0.68

Rotational constants (GHz): 0.866, 0.465, 0.415